**Geometry and vibrations (calculated, isolated molecules, Å, at the energy minimum)**

**CS(=O)(=O)c1ccc2cc(O)oc2c1, C9H8O4S**

Harmonic vibrations (cm^-1): 36, 74, 135, 150, 216, 219, 264, 267, 280, 312, 329, 374, 424, 439, 502, 511, 529, 561, 624, 673, 690, 709, 752, 773, 785, 843, 851, 904, 932, 975, 975, 979, 994, 1080, 1139, 1158, 1179, 1218, 1222, 1267, 1315, 1351, 1371, 1386, 1418, 1460, 1462, 1466, 1506, 1625, 1654, 1707, 3060, 3166, 3175, 3199, 3213, 3220, 3284, 3824
Zero-point energy: 420 kJ/mol
Entropy at 298.15 K (vibrations below 60 cm^-1 counted as 60): 452.1 J/(mol K)
Rotational constants (GHz): 1.788, 0.324, 0.293

22
CS(=O)(=O)c1ccc2cc(O)oc2c1
H 3.6384 -2.2857 -2.3675
C 0.3990 0.6351 -0.6628
O 3.1014 -2.9631 -1.9455
C 2.0548 -2.3798 -1.3681
H 0.9055 1.4930 -1.0795
C -1.4878 -0.3364 0.5567
C 0.8575 -0.6543 -0.8061
H -1.1332 3.8594 2.0569
C -0.7968 0.7656 0.0408
C 1.0170 -2.9150 -0.6864
C -0.9930 -1.6220 0.3904
O -2.8634 2.2688 0.4889
S -1.4472 2.3806 0.2997
H 0.8578 -3.9592 -0.4942
O -0.9078 3.2441 -0.7099
C -0.7417 2.8663 1.8469
C 0.2073 -1.7893 -0.3038
H -1.5334 -2.4716 0.7814
H -2.4256 -0.1676 1.0662
H 0.3397 2.8939 1.7493
O 2.0042 -1.0251 -1.4669
H -1.0524 2.1624 2.6137

**CS(=O)(=O)c1ccc2cc([N+](=O)[O-])oc2c1, C9H7NO5S**

Harmonic vibrations (cm^-1): 32, 53, 73, 109, 120, 189, 216, 220, 246, 278, 310, 349, 367, 399, 433, 453, 500, 538, 583, 589, 613, 630, 700, 747, 766, 781, 798, 831, 853, 865, 909, 932, 973, 976, 982, 987, 1079, 1122, 1148, 1182, 1221, 1262, 1292, 1339, 1353, 1370, 1386, 1402, 1456, 1460, 1462, 1504, 1591, 1614, 1631, 1660, 3060, 3166, 3176, 3203, 3216, 3223, 3286
Zero-point energy: 414 kJ/mol
Entropy at 298.15 K (vibrations below 60 cm^-1 counted as 60): 486.3 J/(mol K)
Rotational constants (GHz): 1.507, 0.219, 0.200

23
CS(=O)(=O)c1ccc2cc([N+](=O)[O-])oc2c1
S 2.0822 1.1692 -1.9034
O 2.4667 0.3767 -3.0323
N -3.7597 -0.1128 2.5498
C 0.8389 0.2793 -1.0131
C -1.0086 0.2437 0.4177
C -2.1612 -1.5287 1.2159
O -2.0005 0.7401 1.2136
O 1.6207 2.5149 -2.0683
C -1.0562 -1.1552 0.3782
C 3.4411 1.1981 -0.7747
C -2.6531 -0.3521 1.6627
H -0.1433 -2.9321 -0.4556
H 1.5519 -1.6156 -1.7191
C -0.1214 -1.8541 -0.3950
H -0.0651 2.0840 -0.2453
C -0.0776 1.0046 -0.2665
H 3.1431 1.7306 0.1239
O -4.3474 -1.1111 2.9444
H -2.5389 -2.5047 1.4588
H 4.2420 1.7281 -1.2859
O -4.0190 1.0429 2.8355
H 3.7405 0.1778 -0.5523
C 0.8249 -1.1237 -1.0892

**CSc1cc2ccc(C(C)C)cc2o1, C12H14OS**

Harmonic vibrations (cm^-1): 26, 45, 61, 105, 134, 161, 193, 234, 243, 245, 264, 300, 324, 388, 417, 443, 457, 511, 549, 629, 642, 665, 724, 743, 762, 812, 834, 841, 884, 901, 932, 934, 962, 964, 973, 980, 997, 1078, 1094, 1140, 1145, 1150, 1194, 1210, 1265, 1269, 1315, 1351, 1354, 1366, 1391, 1402, 1420, 1458, 1474, 1492, 1493, 1497, 1509, 1511, 1528, 1574, 1630, 1669, 3030, 3033, 3037, 3056, 3103, 3109, 3116, 3118, 3153, 3161, 3175, 3196, 3199, 3266
Zero-point energy: 604 kJ/mol
Entropy at 298.15 K (vibrations below 60 cm^-1 counted as 60): 490.2 J/(mol K)
Rotational constants (GHz): 1.495, 0.291, 0.263

28
CSc1cc2ccc(C(C)C)cc2o1
C 1.5820 -0.9022 0.5740
C -0.4353 -1.4425 4.8223
O -0.3233 -1.2973 1.7467
H 0.2081 1.5292 -3.2480
H 2.8863 -1.9468 2.1109
H -1.2419 -0.4708 -3.5595
H -0.3145 3.1891 -1.4711
C 2.2852 -0.3725 -0.5092
C 0.7482 -1.8397 2.4243
C 1.9169 -1.6308 1.7687
H -2.0985 1.0240 -3.9597
H -1.5621 3.1750 -2.7255
H 0.2274 -0.5997 4.9972
C -1.6362 0.4584 -3.1504
H 2.1043 0.7352 -2.3262
S 0.4142 -2.7272 3.8744
C 1.5744 0.3174 -1.4801
H -0.7104 -1.8948 5.7720
C -0.5258 -0.0271 -0.3293
C 0.1981 -0.7160 0.6267
H -1.5964 0.0901 -0.2345
C -1.0981 2.5891 -1.9316
H -1.8568 2.3884 -1.1741
C 0.1823 0.4993 -1.4082
H -1.3317 -1.1214 4.3010
H 3.3563 -0.4924 -0.5914
H -2.4179 0.2050 -2.4334
C -0.5347 1.2811 -2.4860

**CSc1cc2ccc(CN)cc2o1, C10H11NOS**

Harmonic vibrations (cm^-1): 32, 46, 67, 113, 147, 174, 213, 245, 250, 306, 340, 393, 409, 455, 475, 548, 630, 645, 669, 724, 759, 766, 815, 831, 843, 878, 890, 907, 937, 966, 975, 980, 998, 1093, 1097, 1137, 1154, 1160, 1198, 1263, 1298, 1325, 1355, 1368, 1379, 1394, 1459, 1475, 1493, 1498, 1525, 1573, 1631, 1666, 1668, 3053, 3056, 3100, 3153, 3159, 3168, 3194, 3198, 3266, 3491, 3575
Zero-point energy: 503 kJ/mol
Entropy at 298.15 K (vibrations below 60 cm^-1 counted as 60): 464.3 J/(mol K)
Rotational constants (GHz): 2.082, 0.327, 0.298

24
CSc1cc2ccc(CN)cc2o1
S 3.7691 -1.9286 0.0061
H 0.3104 2.1516 2.2376
H -3.7965 1.4071 -0.0468
C -1.2682 1.7074 0.8498
H -3.4251 0.3071 -1.3594
O 1.2880 -1.1362 -0.5713
C 3.0523 -3.5695 0.2612
C -3.0741 1.1959 -0.8354
H 2.8205 0.3593 1.9319
H 2.6937 -3.6712 1.2817
C -1.7219 0.9204 -0.2258
H 2.2475 -3.7436 -0.4465
C -0.9022 -0.0692 -0.7572
H 3.8526 -4.2833 0.0821
H -1.9322 2.4608 1.2551
C 0.8229 0.5534 0.8727
H -2.4386 2.1487 -2.5211
H -2.8009 3.1600 -1.3140
H -1.2286 -0.6957 -1.5759
C 2.3617 -0.9544 0.2750
C -0.0116 1.5405 1.4063
C 2.1360 0.0450 1.1642
N -3.1076 2.3150 -1.7797
C 0.3529 -0.2203 -0.1907

**CSc1cc2ccc(S)cc2o1, C9H8OS2**

Harmonic vibrations (cm^-1): 44, 67, 91, 123, 148, 176, 214, 275, 292, 329, 367, 431, 455, 488, 611, 625, 644, 706, 724, 754, 808, 831, 836, 858, 916, 939, 956, 962, 979, 997, 1087, 1098, 1149, 1194, 1255, 1268, 1315, 1354, 1368, 1453, 1474, 1492, 1508, 1572, 1625, 1659, 2720, 3057, 3154, 3161, 3184, 3203, 3206, 3267
Zero-point energy: 380 kJ/mol
Entropy at 298.15 K (vibrations below 60 cm^-1 counted as 60): 449.6 J/(mol K)
Rotational constants (GHz): 2.207, 0.330, 0.295

20
CSc1cc2ccc(S)cc2o1
H 0.3785 2.0710 -1.5056
H -0.0519 -1.9973 2.1070
H -3.7538 -1.2998 0.4032
C -1.1795 -0.3055 1.3677
C 0.8625 -0.6517 0.5253
C -0.1149 -1.1408 1.4599
C 0.2746 0.4620 -0.0782
H 2.6389 -1.8865 0.5592
H -4.8318 -0.2791 1.3795
H 3.7709 -0.5682 -1.1877
S 3.0688 1.6770 -2.6989
H -3.7090 0.4778 0.2341
C -3.8480 -0.3501 0.9222
H 2.1591 2.6269 -2.9330
C 2.1542 0.8243 -1.4544
S -2.6529 -0.2476 2.2760
C 2.1447 -1.0319 0.1197
C 0.8782 1.2194 -1.0677
C 2.7772 -0.2908 -0.8633
O -0.9658 0.6908 0.4350

**CSc1ccc2cc(CN)oc2c1, C10H11NOS**

Harmonic vibrations (cm^-1): 20, 61, 70, 116, 151, 171, 221, 241, 258, 307, 323, 386, 409, 452, 475, 555, 626, 652, 701, 720, 735, 760, 806, 835, 841, 878, 888, 907, 936, 966, 975, 976, 993, 1084, 1103, 1142, 1147, 1174, 1215, 1258, 1299, 1328, 1354, 1360, 1378, 1397, 1454, 1474, 1484, 1490, 1502, 1614, 1643, 1655, 1670, 3049, 3061, 3113, 3144, 3146, 3186, 3202, 3214, 3256, 3502, 3587
Zero-point energy: 503 kJ/mol
Entropy at 298.15 K (vibrations below 60 cm^-1 counted as 60): 463.4 J/(mol K)
Rotational constants (GHz): 2.127, 0.325, 0.296

24
CSc1ccc2cc(CN)oc2c1
O 0.2852 1.7274 -0.1988
H -0.4784 0.6787 2.2364
H -0.2773 -2.4027 -1.7010
H -0.2708 -3.5821 4.3877
H -1.0106 -3.2220 0.5110
N -0.0534 4.0452 -2.1107
H -0.3387 4.2340 -1.1588
C -0.4502 0.0165 1.3839
C 0.4475 0.4753 -2.0692
C 0.0071 -0.3771 -0.9955
C 0.5973 1.7120 -1.5382
H -0.0412 -3.9479 2.6706
C -0.7242 -2.1870 0.3862
H 1.3198 2.8599 -3.1416
H 0.6283 0.2068 -3.0956
H -0.8730 3.6974 -2.5916
H 1.8467 3.4181 -1.5643
C -0.3220 -1.7289 -0.8571
S -1.3276 -1.9368 3.0720
H 0.9369 -2.6788 3.4504
C 0.9927 3.0252 -2.1164
C -0.0749 0.4527 0.1243
C -0.7800 -1.3305 1.5019
C -0.0392 -3.1555 3.4142